## Isomers (computed, gas phase, 298.15 K)

### C5H10BrNO3 (±0.5 kcal/mol)

| isomer | enthalpy above the lowest of these (kcal/mol) |
| --- | --- |
| CN(C)[C@@H](O)C(=O)OCBr | 22.0 |
| CC(=O)NCOCOCBr | 17.0 |
| CN(C)COC(=O)[C@@H](O)Br | 17.9 |
| CO[C@@](O)(Br)CNC(C)=O | 0.0 |
| COC(Br)(CC(N)=O)OC | 11.2 |

### C11H8ClFO (±0.2 kcal/mol)

| isomer | enthalpy above the lowest of these (kcal/mol) |
| --- | --- |
| C=C/C=C(/Cl)C(=O)c1ccc(F)cc1 | 1.6 |
| C=C/C=C(\Cl)C(=O)c1ccc(F)cc1 | 0.0 |

### C6H10O3 (±0.19 kcal/mol)

| isomer | enthalpy above the lowest of these (kcal/mol) |
| --- | --- |
| C=CO[C@@H](O)/C=C\CO | 0.0 |
| C=CO[C@@H](O)/C=C/CO | 0.8 |

### C13H21ClOS (±0.3 kcal/mol)

| isomer | enthalpy above the lowest of these (kcal/mol) |
| --- | --- |
| C#C[C@@](C)(CC(C)(C)C)[C@]1(Cl)COCSC1 | 0.0 |
| C#C[C@@](C)(CC(C)(C)C)[C@@]1(Cl)COCSC1 | 1.8 |

### C17H20 (±0.7 kcal/mol)

| isomer | enthalpy above the lowest of these (kcal/mol) |
| --- | --- |
| CC(C)(Cc1ccccc1)Cc1ccccc1 | 4.5 |
| c1ccc(C[C@H]2C=C[C@@H](C3CCC3)C=C2)cc1 | 45.5 |
| Cc1ccc(-c2ccc(C(C)(C)C)cc2)cc1 | 0.0 |

### C11H21N2O2P (±0.3 kcal/mol)

| isomer | enthalpy above the lowest of these (kcal/mol) |
| --- | --- |
| CP(C)[C@@H]1NCOC[C@@H]1C(=O)NC1CCC1 | 3.4 |
| CP(C)[C@@H]1NCOC[C@H]1C(=O)NC1CCC1 | 0.0 |

### C13H23BrN4 (±0.3 kcal/mol)

| isomer | enthalpy above the lowest of these (kcal/mol) |
| --- | --- |
| C[C@@H](c1nnnn1C(C)(C)C)[C@H]1CCCC[C@@H]1Br | 1.4 |
| C[C@@H](c1nnnn1C(C)(C)C)[C@H]1CCCC[C@H]1Br | 0.9 |
| C[C@@H](c1nnnn1C(C)(C)C)[C@@H]1CCCC[C@@H]1Br | 0.0 |
| C[C@@H](c1nnnn1C(C)(C)C)[C@@H]1CCCC[C@H]1Br | 2.9 |

### C14H20BNO3 (±0.8 kcal/mol)

| isomer | enthalpy above the lowest of these (kcal/mol) |
| --- | --- |
| N/C=C\OB(OCc1ccccc1)C1(CCO)CC1 | 39.3 |
| CCc1nccc(B(O)O)c1/C=C\[C@@H]1CO[C@H](C)C1 | 0.0 |